**Molecules in contact, calculated (isolated molecules, best geometry found, against the relaxed molecules far apart, machine-learned potential, ±0.4 kJ/mol)**

| pair | energy gained on contact (kJ/mol) | closest contact |
| --- | --- | --- |
| CC(C)(C)CCl with acetamide (CC(N)=O) | 29.4 | H···O 2.32 Å |